Conformers (calculated, gas phase, atoms numbered as in the SMILES, hydrogens last, machine-learned potential, ±0.1 kcal/mol)

C#Cc1cc(C#N)cc(/C=N/c2ccc(N)cc2B(O)O)n1:

conformer: shape | energy above the lowest (kcal/mol)
1: C8-C9-C10-N11 5°; C10-N11-C12-C13 29°; C14-C15-N16-H29 159°; C17-C18-B19-O20 -3°; C18-B19-O20-H32 179°; hydrogen bond O21-H···N11 1.87 Å | 0.00
2: C8-C9-C10-N11 -5°; C10-N11-C12-C13 -30°; C14-C15-N16-H29 160°; C17-C18-B19-O20 4°; C18-B19-O20-H32 -179°; hydrogen bond O21-H···N11 1.87 Å | 0.02
3: C8-C9-C10-N11 0°; C10-N11-C12-C13 134°; C14-C15-N16-H29 -28°; C17-C18-B19-O20 154°; C18-B19-O20-H32 -177° | 9.38
4: C8-C9-C10-N11 2°; C10-N11-C12-C13 135°; C14-C15-N16-H29 158°; C17-C18-B19-O20 152°; C18-B19-O20-H32 -179° | 9.40

C#Cc1cc(C#N)cc(/C=N\c2ccc(N)cc2B(O)O)n1:

1: C8-C9-C10-N11 -34°; C10-N11-C12-C13 -53°; C14-C15-N16-H29 160°; C17-C18-B19-O20 -170°; C18-B19-O20-H32 -1°; hydrogen bond O20-H···N11 1.93 Å | 0.00
2: C8-C9-C10-N11 146°; C10-N11-C12-C13 -48°; C14-C15-N16-H29 160°; C17-C18-B19-O20 9°; C18-B19-O20-H32 -178°; hydrogen bond O21-H···N11 1.92 Å | 3.04
3: C8-C9-C10-N11 -123°; C10-N11-C12-C13 78°; C14-C15-N16-H29 28°; C17-C18-B19-O20 59°; C18-B19-O20-H32 7°; hydrogen bond O21-H···N22 1.97 Å | 6.61
4: C8-C9-C10-N11 -36°; C10-N11-C12-C13 123°; C14-C15-N16-H29 27°; C17-C18-B19-O20 -26°; C18-B19-O20-H32 176° | 8.48

COC[C@H]1C=C[C@@H](S)C=C1:

1: C1-O2-C3-C4 180°; O2-C3-C4-C5 -62°; C6-C7-S8-H20 62° | 0.00
2: C1-O2-C3-C4 177°; O2-C3-C4-C5 172°; C6-C7-S8-H20 63° | 0.03
3: C1-O2-C3-C4 -80°; O2-C3-C4-C5 175°; C6-C7-S8-H20 63° | 1.33
4: C1-O2-C3-C4 177°; O2-C3-C4-C5 173°; C6-C7-S8-H20 -72° | 1.42
5: C1-O2-C3-C4 -177°; O2-C3-C4-C5 63°; C6-C7-S8-H20 -71° | 1.44